Computed conformers (gas phase, atoms numbered as in the SMILES, hydrogens last, from a machine-learned potential, ±0.4 kJ/mol)

**CC(C)(C)c1nnc(OC(=O)c2nc(F)co2)s1**

| conformer | shape | ΔE (kJ/mol) |
| --- | --- | --- |
| 1 | C1-C2-C5-N6 -105°; N7-C8-O9-C10 -91°; C8-O9-C10-O11 -3°; O9-C10-C12-N13 3° | 0.0 |
| 2 | C1-C2-C5-N6 -95°; N7-C8-O9-C10 95°; C8-O9-C10-O11 3°; O9-C10-C12-N13 -2° | 0.0 |
| 3 | C1-C2-C5-N6 -134°; N7-C8-O9-C10 98°; C8-O9-C10-O11 4°; O9-C10-C12-N13 180° | 2.4 |
| 4 | C1-C2-C5-N6 151°; N7-C8-O9-C10 -99°; C8-O9-C10-O11 -3°; O9-C10-C12-N13 180° | 2.6 |
| 5 | C1-C2-C5-N6 -115°; N7-C8-O9-C10 -36°; C8-O9-C10-O11 142°; O9-C10-C12-N13 -21° | 6.6 |

**O=S(=O)(c1nccc2nccnc12)[C@H]1CC[C@H]2OCC[C@H]21**

| conformer | shape | ΔE (kJ/mol) |
| --- | --- | --- |
| 1 | O1-S2-C4-N5 115°; O1-S2-C14-C15 -35° | 0.0 |
| 2 | O1-S2-C4-N5 -123°; O1-S2-C14-C15 -66° | 3.2 |
| 3 | O1-S2-C4-N5 108°; O1-S2-C14-C15 64° | 3.8 |
| 4 | O1-S2-C4-N5 122°; O1-S2-C14-C15 -43° | 4.6 |
| 5 | O1-S2-C4-N5 -5°; O1-S2-C14-C15 -50° | 8.8 |

**O=S(=O)(c1nccc2nccnc12)[C@H]1CC[C@H]2OCC[C@@H]21**

| conformer | shape | ΔE (kJ/mol) |
| --- | --- | --- |
| 1 | O1-S2-C4-N5 -110°; O1-S2-C14-C15 -177° | 0.0 |
| 2 | O1-S2-C4-N5 -121°; O1-S2-C14-C15 -74° | 2.6 |
| 3 | O1-S2-C4-N5 7°; O1-S2-C14-C15 -58° | 4.9 |

**O=S(=O)(c1nccc2nccnc12)[C@H]1CC[C@@H]2OCC[C@@H]12**

| conformer | shape | ΔE (kJ/mol) |
| --- | --- | --- |
| 1 | O1-S2-C4-N5 108°; O1-S2-C14-C15 59° | 0.0 |
| 2 | O1-S2-C4-N5 123°; O1-S2-C14-C15 -49° | 1.0 |
| 3 | O1-S2-C4-N5 8°; O1-S2-C14-C15 -68° | 3.9 |
| 4 | O1-S2-C4-N5 -124°; O1-S2-C14-C15 62° | 3.9 |